## Bond dissociation enthalpies, computed (isolated molecules, 298.15 K, ±1.9 kJ/mol)

### FC1CCO1

bond: radicals formed, bond dissociation enthalpy (kJ/mol)
C-F: [F] (fluorine atom) + [CH]1CCO1, 497
C-H: F[C]1CCO1 + [H] (hydrogen atom), 414
C-H: FC1[CH]CO1 + [H] (hydrogen atom), 434
C-H: FC1C[CH]O1 + [H] (hydrogen atom), 411

### O=CC1CCC(=O)N1

C-C: [CH]=O (formyl radical) + O=C1CC[CH]N1, 317
C-H: O=[C]C1CCC(=O)N1 + [H] (hydrogen atom), 374
C-H: O=C[C]1CCC(=O)N1 + [H] (hydrogen atom), 320
C-H: O=CC1[CH]CC(=O)N1 + [H] (hydrogen atom), 409
C-H: O=CC1C[CH]C(=O)N1 + [H] (hydrogen atom), 400
N-H: O=CC1CCC(=O)[N]1 + [H] (hydrogen atom), 452

### NS(=O)(=O)c1cc(CCO)cnc1Cl

N-S: [NH2] (amino radical) + O=[S](=O)c1cc(CCO)cnc1Cl, 328
C-S: N[S](=O)=O + OCCc1c[c]c(Cl)nc1, 346
C-C: NS(=O)(=O)c1c[c]cnc1Cl + [CH2]CO, 444
C-C: [CH2]c1cnc(Cl)c(S(N)(=O)=O)c1 + [CH2]O, 316
C-O: [CH2]Cc1cnc(Cl)c(S(N)(=O)=O)c1 + [OH] (hydroxyl radical), 398
C-Cl: NS(=O)(=O)c1[c]ncc(CCO)c1 + [Cl] (chlorine atom), 384
N-H: [NH]S(=O)(=O)c1cc(CCO)cnc1Cl + [H] (hydrogen atom), 456
C-H: NS(=O)(=O)c1[c]c(CCO)cnc1Cl + [H] (hydrogen atom), 479
C-H: NS(=O)(=O)c1cc([CH]CO)cnc1Cl + [H] (hydrogen atom), 380
C-H: NS(=O)(=O)c1cc(C[CH]O)cnc1Cl + [H] (hydrogen atom), 399
O-H: NS(=O)(=O)c1cc(CC[O])cnc1Cl + [H] (hydrogen atom), 443
C-H: NS(=O)(=O)c1cc(CCO)[c]nc1Cl + [H] (hydrogen atom), 454